## Calculated acidities (gas phase, 298.15 K, from a machine-learned potential, ±1.8 kJ/mol)

### CCCC(O)SC

ion formed	atom	deprotonation enthalpy (kJ/mol)
CCCC([O-])SC	O	1493.5

### C#CCSCC=O

ion formed	atom	deprotonation enthalpy (kJ/mol)
C#CCS[CH-]C=O	C	1462.2
[C-]#CCSCC=O	C	1530.1